Bond dissociation enthalpy by substituent (computed, isolated molecules, 298.15 K, from a machine-learned potential, ±0.02 eV)

| substituent | molecule | product | bond dissociation enthalpy (eV) |
| --- | --- | --- | --- |
| H | CC(=N)OCC(C)C | CC(=[N])OCC(C)C + [H] | 4.248 |
| 4-(trifluoromethyl)phenyl | CC(C)COC(=N)Cc1ccc(C(F)(F)F)cc1 | CC(C)COC(=[N])Cc1ccc(C(F)(F)F)cc1 + [H] | 4.254 |
| carboxy | CC(C)COC(=N)CC(=O)O | CC(C)COC(=[N])CC(=O)O + [H] | 4.301 |
| methylsulfinyl | CC(C)COC(=N)CS(C)=O | CC(C)COC(=[N])CS(C)=O + [H] | 4.317 |
| ethynyl | C#CCC(=N)OCC(C)C | C#CCC(=[N])OCC(C)C + [H] | 4.356 |